Conformers (computed, isolated molecules, atoms numbered as in the SMILES, hydrogens last, ±0.4 kJ/mol)

CCOc1ccccc1F

conformer	shape	energy above the lowest (kJ/mol)
1	C1-C2-O3-C4 179°; C2-O3-C4-C5 1°	0.0
2	C1-C2-O3-C4 -78°; C2-O3-C4-C5 -5°	5.1
3	C1-C2-O3-C4 -177°; C2-O3-C4-C5 -112°	6.4

CCOc1ccccc1N(C)Cc1coc(Br)c1

conformer	shape	energy above the lowest (kJ/mol)
1	C1-C2-O3-C4 179°; C2-O3-C4-C5 1°; C8-C9-N10-C11 -12°; C9-N10-C12-C13 142°; N10-C12-C13-C14 -22°	0.0
2	C1-C2-O3-C4 179°; C2-O3-C4-C5 2°; C8-C9-N10-C11 -15°; C9-N10-C12-C13 -68°; N10-C12-C13-C14 83°	1.8
3	C1-C2-O3-C4 -72°; C2-O3-C4-C5 111°; C8-C9-N10-C11 -13°; C9-N10-C12-C13 -71°; N10-C12-C13-C14 -111°	3.5
4	C1-C2-O3-C4 174°; C2-O3-C4-C5 105°; C8-C9-N10-C11 -12°; C9-N10-C12-C13 -67°; N10-C12-C13-C14 84°	4.2
5	C1-C2-O3-C4 -170°; C2-O3-C4-C5 -104°; C8-C9-N10-C11 -114°; C9-N10-C12-C13 163°; N10-C12-C13-C14 129°	6.5

CCOc1ccccc1/N=C/c1ccnnc1

conformer	shape	energy above the lowest (kJ/mol)
1	C1-C2-O3-C4 178°; C2-O3-C4-C5 5°; C8-C9-N10-C11 139°; N10-C11-C12-C13 -3°	0.0
2	C1-C2-O3-C4 -174°; C2-O3-C4-C5 -101°; C8-C9-N10-C11 -131°; N10-C11-C12-C13 1°	5.0
3	C1-C2-O3-C4 -69°; C2-O3-C4-C5 -19°; C8-C9-N10-C11 -139°; N10-C11-C12-C13 4°	5.2
4	C1-C2-O3-C4 -175°; C2-O3-C4-C5 -102°; C8-C9-N10-C11 -130°; N10-C11-C12-C13 -179°	6.0
5	C1-C2-O3-C4 -84°; C2-O3-C4-C5 4°; C8-C9-N10-C11 138°; N10-C11-C12-C13 178°	7.6